Conformers, calculated (isolated molecules, atoms numbered as in the SMILES, hydrogens last, machine-learned potential, ±0.4 kJ/mol)

C[Si](C)(C)/C=C\[C@H](C=O)C1CC1:

| conformer | shape | ΔE (kJ/mol) |
| --- | --- | --- |
| 1 | C1-Si2-C5-C6 -63°; C5-C6-C7-C8 -108°; C6-C7-C8-O9 122°; C6-C7-C10-C11 -157° | 0.00 |
| 2 | C1-Si2-C5-C6 -179°; C5-C6-C7-C8 -107°; C6-C7-C8-O9 -113°; C6-C7-C10-C11 -79° | 1.12 |
| 3 | C1-Si2-C5-C6 -118°; C5-C6-C7-C8 -113°; C6-C7-C8-O9 -111°; C6-C7-C10-C11 -150° | 4.46 |
| 4 | C1-Si2-C5-C6 -177°; C5-C6-C7-C8 -133°; C6-C7-C8-O9 -4°; C6-C7-C10-C11 -33° | 5.11 |
| 5 | C1-Si2-C5-C6 -63°; C5-C6-C7-C8 -112°; C6-C7-C8-O9 139°; C6-C7-C10-C11 91° | 6.55 |

CC(=O)OCCO:

| conformer | shape | ΔE (kJ/mol) |
| --- | --- | --- |
| 1 | C1-C2-O4-C5 -175°; C2-O4-C5-C6 -74°; O4-C5-C6-O7 92°; C5-C6-O7-H15 -42°; hydrogen bond O7-H···O3 1.92 Å | 0.00 |
| 2 | C1-C2-O4-C5 -180°; C2-O4-C5-C6 -178°; O4-C5-C6-O7 -63°; C5-C6-O7-H15 58° | 1.14 |
| 3 | C1-C2-O4-C5 -180°; C2-O4-C5-C6 -87°; O4-C5-C6-O7 -62°; C5-C6-O7-H15 56° | 2.87 |
| 4 | C1-C2-O4-C5 -179°; C2-O4-C5-C6 -84°; O4-C5-C6-O7 -179°; C5-C6-O7-H15 -75° | 7.43 |
| 5 | C1-C2-O4-C5 180°; C2-O4-C5-C6 81°; O4-C5-C6-O7 67°; C5-C6-O7-H15 -173° | 7.69 |

CS(=O)(=O)[C@H]1C[C@]23CCCC[C@H]2C[C@H](C(=O)O)SCC[C@@H]3CN1:

| conformer | shape | ΔE (kJ/mol) |
| --- | --- | --- |
| 1 | C1-S2-C5-C6 73°; C13-C14-C15-O16 14°; C14-C15-O17-H42 -178°; S2 on C5 axial; C8 on C7 axial; C12 on C7 equatorial; C20 on C21 axial; C6 on C7 axial; C21 on C7 equatorial; C13 on C12 axial | 0.00 |
| 2 | C1-S2-C5-C6 -63°; C13-C14-C15-O16 -39°; C14-C15-O17-H42 177° | 3.60 |
| 3 | C1-S2-C5-C6 -64°; C13-C14-C15-O16 -110°; C14-C15-O17-H42 -179° | 9.17 |
| 4 | C1-S2-C5-C6 -63°; C13-C14-C15-O16 23°; C14-C15-O17-H42 10° | 10.18 |

CS(=O)(=O)[C@H]1C[C@]23CCCC[C@@H]2C[C@H](C(=O)O)SCC[C@@H]3CN1:

| conformer | shape | ΔE (kJ/mol) |
| --- | --- | --- |
| 1 | C1-S2-C5-C6 172°; C13-C14-C15-O16 -44°; C14-C15-O17-H42 177° | 0.00 |
| 2 | C1-S2-C5-C6 -56°; C13-C14-C15-O16 129°; C14-C15-O17-H42 -178° | 17.07 |
| 3 | C1-S2-C5-C6 150°; C13-C14-C15-O16 -43°; C14-C15-O17-H42 177° | 22.54 |
| 4 | C1-S2-C5-C6 79°; C13-C14-C15-O16 -37°; C14-C15-O17-H42 176° | 24.33 |
| 5 | C1-S2-C5-C6 -56°; C13-C14-C15-O16 34°; C14-C15-O17-H42 6° | 26.13 |